Reaction energies, calculated (isolated molecules, 298.15 K, ±0.5 kcal/mol)

reaction,type,reaction enthalpy (kcal/mol)
COOCCCF + C -> CCCOOC + CF,exchange of groups with methane,6.6
COOCCCF + ClCl -> FCCCOOCCl + Cl,chlorination of a saturated carbon,-30.4
COOCCCF + C -> CCCF + COOC,exchange of groups with methane,5.9
COOCCCF + [H][H] -> CO + OCCCF,reduction of the peroxide with hydrogen,-67.1
COOCCCF + ClCl -> COOCC(Cl)CF + Cl,chlorination of a saturated carbon,-28.2